## Geometry, calculated (gas phase, Å, at the energy minimum)

### C=C/C=C\CS, C5H8S

Rotational constants (GHz): 7.669, 1.176, 1.101

14
C=C/C=C\CS
C 1.263 2.291 -0.273
C 0.646 1.106 -0.365
C 0.616 0.146 0.726
C 0.027 -1.061 0.709
C -0.722 -1.649 -0.436
S -2.506 -1.782 -0.082
H 1.265 2.989 -1.096
H 1.778 2.583 0.633
H 0.142 0.852 -1.288
H 1.115 0.454 1.638
H 0.056 -1.664 1.608
H -0.577 -1.100 -1.361
H -0.412 -2.679 -0.609
H -2.690 -0.486 0.196

### C=C/C=C/C[N+](=O)[O-], C5H7NO2

Rotational constants (GHz): 5.939, 0.824, 0.793

15
C=C/C=C/C[N+](=O)[O-]
C 0.813 1.046 -2.815
C -0.036 0.885 -1.794
C 0.213 -0.026 -0.692
C -0.627 -0.190 0.338
C -0.348 -1.139 1.453
N -0.166 -0.373 2.734
O 0.952 -0.337 3.219
O -1.157 0.176 3.187
H 1.739 0.488 -2.863
H 0.606 1.737 -3.618
H -0.957 1.455 -1.762
H 1.137 -0.596 -0.723
H -1.548 0.376 0.395
H -1.187 -1.805 1.642
H 0.568 -1.698 1.300

### C=C/C=C/Cc1ccc(Cl)cc1, C11H11Cl

Rotational constants (GHz): 1.450, 0.375, 0.333

23
C=C/C=C/Cc1ccc(Cl)cc1
C 3.127 2.258 0.456
C 2.713 1.554 -0.604
C 1.503 0.748 -0.608
C 1.096 0.040 -1.668
C -0.145 -0.808 -1.736
C -0.953 -0.824 -0.470
C -0.700 -1.767 0.524
C -1.419 -1.770 1.714
C -2.406 -0.813 1.907
Cl -3.314 -0.812 3.382
C -2.677 0.140 0.937
C -1.947 0.128 -0.246
H 4.030 2.847 0.426
H 2.562 2.254 1.379
H 3.294 1.571 -1.519
H 0.917 0.739 0.305
H 1.698 0.063 -2.571
H -0.767 -0.451 -2.562
H 0.142 -1.830 -1.999
H 0.072 -2.510 0.370
H -1.223 -2.505 2.481
H -3.449 0.877 1.106
H -2.153 0.871 -1.005

### C=C/C=C\Cc1ccc(Cl)cc1, C11H11Cl

Rotational constants (GHz): 2.229, 0.312, 0.284

23
C=C/C=C\Cc1ccc(Cl)cc1
C -3.203 2.786 -0.250
C -2.146 2.035 -0.584
C -2.256 0.626 -0.925
C -1.247 -0.199 -1.245
C 0.209 0.152 -1.309
C 1.007 -0.535 -0.223
C 0.610 -0.438 1.112
C 1.341 -1.047 2.123
C 2.482 -1.768 1.793
Cl 3.395 -2.538 3.047
C 2.896 -1.886 0.475
C 2.152 -1.266 -0.525
H -3.095 3.830 0.002
H -4.200 2.367 -0.225
H -1.164 2.491 -0.596
H -3.260 0.217 -0.905
H -1.484 -1.236 -1.453
H 0.351 1.230 -1.234
H 0.611 -0.149 -2.279
H -0.287 0.113 1.362
H 1.033 -0.971 3.155
H 3.782 -2.455 0.237
H 2.472 -1.358 -1.554

### C=CCB(O)O, C3H7BO2

Rotational constants (GHz): 7.743, 2.109, 1.764

13
C=CCB(O)O
C -1.901 0.195 0.871
C -0.587 0.346 1.046
C 0.366 0.830 -0.000
B 1.094 -0.353 -0.758
O 0.544 -1.596 -0.859
O 2.292 -0.118 -1.358
H -2.381 0.485 -0.056
H -2.532 -0.200 1.655
H -0.155 0.048 1.997
H 1.111 1.505 0.423
H -0.179 1.404 -0.757
H -0.291 -1.650 -0.388
H 2.618 -0.896 -1.816